# Enthalpies of isomers (calculated, gas phase, 298.15 K)

## C16H13Cl (±3 kJ/mol)

| isomer | relative enthalpy (kJ/mol) |
| --- | --- |
| Clc1ccc(/C=C/C=C/c2ccccc2)cc1 | 0.0 |
| Clc1ccc(C2=C[C@@H](c3ccccc3)C2)cc1 | 51.6 |
| CC#Cc1cccc(Cc2ccc(Cl)cc2)c1 | 66.7 |
| Clc1ccc(CC=C=Cc2ccccc2)cc1 | 76.1 |

## C8H9NO2S (±0.9 kJ/mol)

| isomer | relative enthalpy (kJ/mol) |
| --- | --- |
| O=N[C@@H](C[C@@H]1CO1)c1cccs1 | 0.0 |
| O=N[C@@H](C[C@H]1CO1)c1cccs1 | 1.5 |